## Conformers (calculated, gas phase, atoms numbered as in the SMILES, hydrogens last, ±0.1 kcal/mol)

### CO/C=C\CCCc1ccc(Cl)c(C(=O)NC2CC2)c1C=O

| conformer | shape | relative energy (kcal/mol) |
| --- | --- | --- |
| 1 | C1-O2-C3-C4 178°; C3-C4-C5-C6 119°; C4-C5-C6-C7 -46°; C5-C6-C7-C8 -51°; C6-C7-C8-C9 -38° | 0.00 |
| 2 | C1-O2-C3-C4 173°; C3-C4-C5-C6 107°; C4-C5-C6-C7 -180°; C5-C6-C7-C8 -178°; C6-C7-C8-C9 -94° | 1.13 |
| 3 | C1-O2-C3-C4 -159°; C3-C4-C5-C6 -123°; C4-C5-C6-C7 79°; C5-C6-C7-C8 -65°; C6-C7-C8-C9 -65° | 1.20 |
| 4 | C1-O2-C3-C4 -156°; C3-C4-C5-C6 101°; C4-C5-C6-C7 -63°; C5-C6-C7-C8 179°; C6-C7-C8-C9 1° | 1.26 |
| 5 | C1-O2-C3-C4 -178°; C3-C4-C5-C6 40°; C4-C5-C6-C7 55°; C5-C6-C7-C8 59°; C6-C7-C8-C9 -99° | 2.44 |

### CO/C=C/N(C)c1[nH]nnc1CN[C@](O)(c1nnc[nH]1)C(C)C

| conformer | shape | relative energy (kcal/mol) |
| --- | --- | --- |
| 1 | C1-O2-C3-C4 3°; C3-C4-N5-C6 135°; C4-N5-C7-N8 -89°; N10-C11-C12-N13 -56°; C11-C12-N13-C14 140°; hydrogen bond O15-H···N17 2.23 Å; hydrogen bond N20-H···N10 2.02 Å | 0.00 |
| 2 | C1-O2-C3-C4 -139°; C3-C4-N5-C6 2°; C4-N5-C7-N8 138°; N10-C11-C12-N13 -83°; C11-C12-N13-C14 49°; hydrogen bond O15-H···N10 1.95 Å | 0.46 |
| 3 | C1-O2-C3-C4 -170°; C3-C4-N5-C6 -113°; C4-N5-C7-N8 51°; N10-C11-C12-N13 -106°; C11-C12-N13-C14 69° | 0.58 |
| 4 | C1-O2-C3-C4 -156°; C3-C4-N5-C6 -1°; C4-N5-C7-N8 16°; N10-C11-C12-N13 -154°; C11-C12-N13-C14 97°; hydrogen bond O15-H···N17 2.09 Å | 3.88 |
| 5 | C1-O2-C3-C4 -139°; C3-C4-N5-C6 152°; C4-N5-C7-N8 -120°; N10-C11-C12-N13 -117°; C11-C12-N13-C14 79° | 4.60 |

### CO/C=C/OC[C@H]1CC[C@H](N)C1

| conformer | shape | relative energy (kcal/mol) |
| --- | --- | --- |
| 1 | C1-O2-C3-C4 0°; C3-C4-O5-C6 0°; C4-O5-C6-C7 179°; O5-C6-C7-C8 -58°; C9-C10-N11-H26 -177° | 0.00 |
| 2 | C1-O2-C3-C4 1°; C3-C4-O5-C6 1°; C4-O5-C6-C7 -179°; O5-C6-C7-C8 67°; C9-C10-N11-H26 -176° | 0.34 |
| 3 | C1-O2-C3-C4 0°; C3-C4-O5-C6 0°; C4-O5-C6-C7 -180°; O5-C6-C7-C8 -63°; C9-C10-N11-H26 67° | 0.75 |
| 4 | C1-O2-C3-C4 0°; C3-C4-O5-C6 0°; C4-O5-C6-C7 -180°; O5-C6-C7-C8 65°; C9-C10-N11-H26 61° | 1.31 |
| 5 | C1-O2-C3-C4 -2°; C3-C4-O5-C6 -137°; C4-O5-C6-C7 -175°; O5-C6-C7-C8 -63°; C9-C10-N11-H26 64° | 1.40 |

### CO/C=C/c1c(OCF)nnn1C(F)F

| conformer | shape | relative energy (kcal/mol) |
| --- | --- | --- |
| 1 | C1-O2-C3-C4 0°; C3-C4-C5-C6 1°; C5-C6-O7-C8 170°; C6-O7-C8-F9 -78°; N11-N12-C13-F14 -122° | 0.00 |
| 2 | C1-O2-C3-C4 0°; C3-C4-C5-C6 0°; C5-C6-O7-C8 -180°; C6-O7-C8-F9 180°; N11-N12-C13-F14 -121° | 1.41 |
| 3 | C1-O2-C3-C4 -175°; C3-C4-C5-C6 1°; C5-C6-O7-C8 -168°; C6-O7-C8-F9 78°; N11-N12-C13-F14 121° | 1.81 |
| 4 | C1-O2-C3-C4 0°; C3-C4-C5-C6 177°; C5-C6-O7-C8 135°; C6-O7-C8-F9 -78°; N11-N12-C13-F14 -121° | 1.86 |
| 5 | C1-O2-C3-C4 177°; C3-C4-C5-C6 -1°; C5-C6-O7-C8 180°; C6-O7-C8-F9 -180°; N11-N12-C13-F14 -121° | 2.97 |

### CO/C=C/c1cc(Cl)cc(Nc2noc(C(F)(F)F)n2)c1

| conformer | shape | relative energy (kcal/mol) |
| --- | --- | --- |
| 1 | C1-O2-C3-C4 1°; C3-C4-C5-C6 -168°; C9-C10-N11-C12 -179°; C10-N11-C12-N13 -2°; O14-C15-C16-F17 -176° | 0.00 |
| 2 | C1-O2-C3-C4 -1°; C3-C4-C5-C6 -20°; C9-C10-N11-C12 175°; C10-N11-C12-N13 4°; O14-C15-C16-F17 165° | 0.28 |
| 3 | C1-O2-C3-C4 0°; C3-C4-C5-C6 13°; C9-C10-N11-C12 0°; C10-N11-C12-N13 -1°; O14-C15-C16-F17 -62° | 0.54 |
| 4 | C1-O2-C3-C4 -2°; C3-C4-C5-C6 155°; C9-C10-N11-C12 1°; C10-N11-C12-N13 -3°; O14-C15-C16-F17 -180° | 0.61 |
| 5 | C1-O2-C3-C4 -169°; C3-C4-C5-C6 -166°; C9-C10-N11-C12 178°; C10-N11-C12-N13 0°; O14-C15-C16-F17 55° | 1.69 |

### CO/C=C\c1cc(Cl)cc(Nc2noc(C(F)(F)F)n2)c1

| conformer | shape | relative energy (kcal/mol) |
| --- | --- | --- |
| 1 | C1-O2-C3-C4 176°; C3-C4-C5-C6 180°; C9-C10-N11-C12 0°; C10-N11-C12-N13 0°; O14-C15-C16-F17 -52° | 0.00 |
| 2 | C1-O2-C3-C4 -178°; C3-C4-C5-C6 2°; C9-C10-N11-C12 179°; C10-N11-C12-N13 0°; O14-C15-C16-F17 65° | 0.15 |
| 3 | C1-O2-C3-C4 180°; C3-C4-C5-C6 -1°; C9-C10-N11-C12 3°; C10-N11-C12-N13 -4°; O14-C15-C16-F17 174° | 0.45 |